Vibrations, computed (gas phase, harmonic):

CC(=O)Oc1cc(N(C)C)cc(CN)n1, C10H15N3O2

Vibrational wavenumbers, cm⁻¹: 25, 41, 59, 62, 78, 95, 111, 152, 158, 163, 217, 248, 272, 275, 313, 319, 338, 409, 422, 535, 553, 561, 570, 606, 634, 680, 736, 770, 830, 846, 871, 906, 913, 940, 1001, 1010, 1035, 1060, 1071, 1089, 1121, 1140, 1150, 1170, 1180, 1237, 1252, 1265, 1280, 1335, 1374, 1397, 1407, 1423, 1449, 1474, 1481, 1485, 1488, 1489, 1496, 1501, 1521, 1523, 1549, 1600, 1661, 1671, 1824, 3003, 3008, 3052, 3067, 3089, 3090, 3102, 3141, 3144, 3151, 3183, 3221, 3243, 3490, 3570
Zero-point energy: 6.786 eV
Entropy at 298.15 K (vibrations below 60 cm^-1 counted as 60): 540.2 J/(mol K)
Rotational constants (GHz): 0.710, 0.438, 0.294

Br[C@@H](CCc1ccncc1)Oc1ccccc1, C14H14BrNO

Vibrational wavenumbers, cm⁻¹: 18, 34, 39, 51, 69, 118, 136, 178, 216, 226, 297, 352, 364, 386, 406, 420, 470, 504, 516, 582, 615, 622, 678, 684, 702, 757, 765, 783, 812, 833, 834, 880, 892, 907, 977, 980, 982, 994, 1000, 1005, 1009, 1018, 1047, 1077, 1091, 1104, 1112, 1143, 1172, 1190, 1198, 1213, 1238, 1247, 1261, 1274, 1291, 1329, 1353, 1360, 1369, 1376, 1418, 1446, 1479, 1493, 1496, 1531, 1532, 1610, 1641, 1648, 1651, 3057, 3064, 3101, 3110, 3124, 3168, 3170, 3185, 3187, 3188, 3194, 3205, 3213, 3221
Zero-point energy: 6.800 eV
Entropy at 298.15 K (vibrations below 60 cm^-1 counted as 60): 524.2 J/(mol K)
Rotational constants (GHz): 0.394, 0.299, 0.203

CC/C=N/C(=O)CCC(C)=O, C8H13NO2

Vibrational wavenumbers, cm⁻¹: 23, 40, 50, 89, 98, 116, 146, 166, 232, 241, 264, 300, 366, 460, 465, 568, 593, 619, 675, 746, 780, 826, 901, 910, 950, 958, 999, 1025, 1040, 1084, 1124, 1129, 1176, 1203, 1227, 1259, 1292, 1377, 1388, 1390, 1406, 1414, 1428, 1447, 1465, 1470, 1475, 1487, 1501, 1509, 1720, 1761, 1770, 3027, 3044, 3049, 3054, 3058, 3064, 3067, 3094, 3117, 3122, 3133, 3135, 3165
Zero-point energy: 5.472 eV
Entropy at 298.15 K (vibrations below 60 cm^-1 counted as 60): 475.6 J/(mol K)
Rotational constants (GHz): 2.410, 0.521, 0.485

C=CN(NC(C)(C)CC)c1cccc(C(C)(C)C)c1, C17H28N2

Vibrational wavenumbers, cm⁻¹: 30, 37, 39, 63, 84, 97, 126, 153, 173, 198, 222, 234, 237, 248, 260, 275, 298, 309, 317, 321, 324, 334, 342, 352, 378, 388, 391, 421, 456, 479, 493, 531, 543, 559, 628, 659, 681, 710, 722, 738, 785, 793, 799, 810, 823, 887, 902, 905, 926, 940, 946, 956, 962, 986, 989, 993, 996, 1014, 1041, 1044, 1053, 1054, 1066, 1082, 1103, 1113, 1141, 1191, 1214, 1240, 1245, 1246, 1262, 1279, 1299, 1322, 1324, 1332, 1350, 1362, 1376, 1398, 1400, 1400, 1416, 1421, 1428, 1455, 1469, 1484, 1486, 1487, 1490, 1493, 1496, 1508, 1509, 1512, 1514, 1517, 1520, 1521, 1529, 1533, 1630, 1650, 1675, 3008, 3026, 3027, 3032, 3036, 3041, 3047, 3066, 3101, 3102, 3108, 3109, 3111, 3113, 3116, 3117, 3119, 3122, 3126, 3127, 3179, 3182, 3198, 3209, 3216, 3221, 3271, 3488
Zero-point energy: 11.441 eV
Entropy at 298.15 K (vibrations below 60 cm^-1 counted as 60): 611.4 J/(mol K)
Rotational constants (GHz): 0.546, 0.237, 0.191

C#CCC(=O)OC(=O)CCC=C, C9H10O3

Vibrational wavenumbers, cm⁻¹: 26, 38, 64, 75, 83, 100, 136, 163, 229, 287, 319, 339, 379, 440, 481, 530, 555, 643, 649, 671, 684, 735, 784, 812, 929, 941, 952, 979, 992, 1000, 1024, 1083, 1134, 1140, 1181, 1232, 1258, 1305, 1317, 1329, 1330, 1410, 1452, 1462, 1463, 1495, 1697, 1822, 1852, 2185, 3047, 3056, 3077, 3087, 3107, 3132, 3141, 3149, 3239, 3461
Zero-point energy: 4.630 eV
Entropy at 298.15 K (vibrations below 60 cm^-1 counted as 60): 482.3 J/(mol K)
Rotational constants (GHz): 1.759, 0.475, 0.415